## Computed vibrations (gas phase, harmonic)

### C=C/C=C\[C@@H](O)B(O)O, C5H9BO3

Harmonic vibrations (cm^-1): 19, 46, 114, 148, 169, 243, 288, 341, 349, 374, 455, 508, 548, 637, 646, 671, 681, 793, 847, 922, 927, 984, 1011, 1024, 1033, 1063, 1072, 1154, 1198, 1263, 1290, 1321, 1347, 1396, 1426, 1464, 1474, 1638, 1696, 3030, 3145, 3148, 3165, 3179, 3245, 3806, 3838, 3859
Zero-point energy: 90.1 kcal/mol
Entropy at 298.15 K (vibrations below 60 cm^-1 counted as 60): 413.5 J/(mol K)
Rotational constants (GHz): 2.800, 0.887, 0.735

### C=C/C=C\[C@@H](O)Cc1ccccc1, C12H14O

Harmonic vibrations (cm^-1): 35, 41, 71, 96, 130, 157, 200, 286, 298, 315, 350, 372, 411, 423, 463, 517, 602, 629, 663, 676, 711, 763, 809, 837, 858, 875, 926, 927, 938, 985, 986, 1004, 1018, 1019, 1025, 1049, 1052, 1077, 1104, 1146, 1173, 1199, 1209, 1232, 1264, 1269, 1320, 1330, 1340, 1358, 1365, 1401, 1408, 1475, 1488, 1496, 1534, 1632, 1640, 1655, 1700, 3024, 3050, 3103, 3141, 3146, 3161, 3164, 3176, 3178, 3186, 3195, 3207, 3243, 3835
Zero-point energy: 143.2 kcal/mol
Entropy at 298.15 K (vibrations below 60 cm^-1 counted as 60): 464.7 J/(mol K)
Rotational constants (GHz): 1.009, 0.665, 0.488

### C=C/C=C/[C@@H](O)F, C5H7FO

Harmonic vibrations (cm^-1): 70, 142, 164, 192, 318, 378, 420, 517, 552, 630, 714, 863, 921, 935, 974, 984, 1038, 1088, 1145, 1198, 1281, 1297, 1316, 1328, 1392, 1449, 1461, 1655, 1713, 3100, 3150, 3161, 3168, 3181, 3248, 3811
Zero-point energy: 70.0 kcal/mol
Entropy at 298.15 K (vibrations below 60 cm^-1 counted as 60): 357.8 J/(mol K)
Rotational constants (GHz): 7.285, 1.180, 1.070